Conformers, computed (isolated molecules, atoms numbered as in the SMILES, hydrogens last, ±0.1 kcal/mol):

C#C[C@@](O)(c1ncsc1C(F)F)[C@H]1CCC[C@@H]1SCC(C)(C)C:

conformer,shape,energy above the lowest (kcal/mol)
1,C2-C3-O4-H25 -77°; C2-C3-C5-N6 35°; S8-C9-C10-F11 -8°; C2-C3-C13-C14 -64°; C16-C17-S18-C19 -61°,0.00
2,C2-C3-O4-H25 131°; C2-C3-C5-N6 -136°; S8-C9-C10-F11 -63°; C2-C3-C13-C14 63°; C16-C17-S18-C19 -66°; hydrogen bond O4-H···N6 1.97 Å,1.18
3,C2-C3-O4-H25 -48°; C2-C3-C5-N6 54°; S8-C9-C10-F11 -29°; C2-C3-C13-C14 61°; C16-C17-S18-C19 69°,1.50
4,C2-C3-O4-H25 44°; C2-C3-C5-N6 54°; S8-C9-C10-F11 13°; C2-C3-C13-C14 61°; C16-C17-S18-C19 67°,1.53
5,C2-C3-O4-H25 -49°; C2-C3-C5-N6 62°; S8-C9-C10-F11 -21°; C2-C3-C13-C14 64°; C16-C17-S18-C19 57°,2.54

COC(=O)CC(=C=O)C#N:

conformer,shape,energy above the lowest (kcal/mol)
1,C1-O2-C3-O4 0°; O2-C3-C5-C6 156°; C3-C5-C6-C7 76°,0.00
2,C1-O2-C3-O4 0°; O2-C3-C5-C6 163°; C3-C5-C6-C7 102°,0.00
3,C1-O2-C3-O4 1°; O2-C3-C5-C6 26°; C3-C5-C6-C7 -112°,0.44

C=C(C)/C=C/c1cccc(C(F)(F)F)c1:

conformer,shape,energy above the lowest (kcal/mol)
1,C1-C2-C4-C5 -180°; C4-C5-C6-C7 173°; C9-C10-C11-F12 82°,0.00
2,C1-C2-C4-C5 180°; C4-C5-C6-C7 -6°; C9-C10-C11-F12 -156°,0.05
3,C1-C2-C4-C5 -37°; C4-C5-C6-C7 162°; C9-C10-C11-F12 -157°,3.12
4,C1-C2-C4-C5 35°; C4-C5-C6-C7 17°; C9-C10-C11-F12 34°,3.20

C=C(C)/C=C\c1cccc(C(F)(F)F)c1:

conformer,shape,energy above the lowest (kcal/mol)
1,C1-C2-C4-C5 179°; C4-C5-C6-C7 94°; C9-C10-C11-F12 28°,0.00
2,C1-C2-C4-C5 49°; C4-C5-C6-C7 -142°; C9-C10-C11-F12 -26°,0.03
3,C1-C2-C4-C5 50°; C4-C5-C6-C7 -143°; C9-C10-C11-F12 58°,0.04
4,C1-C2-C4-C5 47°; C4-C5-C6-C7 42°; C9-C10-C11-F12 27°,0.21

N[C@@](O)(Cc1ccc([N+](=O)[O-])cc1)C(=O)O:

conformer,shape,energy above the lowest (kcal/mol)
1,H17-N1-C2-O3 40°; N1-C2-O3-H19 -142°; N1-C2-C4-C5 -58°; C2-C4-C5-C6 102°; C7-C8-N9-O10 -178°; hydrogen bond O3-H···O15 2.11 Å; hydrogen bond O16-H···N1 2.02 Å,0.00
2,H17-N1-C2-O3 -76°; N1-C2-O3-H19 -140°; N1-C2-C4-C5 177°; C2-C4-C5-C6 85°; C7-C8-N9-O10 180°; hydrogen bond O3-H···O15 2.10 Å; hydrogen bond O16-H···N1 2.05 Å,0.46
3,H17-N1-C2-O3 39°; N1-C2-O3-H19 -148°; N1-C2-C4-C5 61°; C2-C4-C5-C6 87°; C7-C8-N9-O10 -178°; hydrogen bond O3-H···O15 2.17 Å; hydrogen bond O16-H···N1 2.00 Å,0.93
4,H17-N1-C2-O3 51°; N1-C2-O3-H19 -109°; N1-C2-C4-C5 173°; C2-C4-C5-C6 76°; C7-C8-N9-O10 -179°; hydrogen bond O3-H···O15 2.02 Å,1.51

N#CC/C(CF)=N/O:

conformer,shape,energy above the lowest (kcal/mol)
1,C2-C3-C4-C5 65°; C3-C4-C5-F6 16°; C4-N7-O8-H13 179°,0.00
2,C2-C3-C4-C5 -180°; C3-C4-C5-F6 0°; C4-N7-O8-H13 -180°,0.49